Computed torsional energies of C/C(=N/O)[S@@](C)=O (isolated molecules, the rest relaxed at each angle, atoms numbered as in the SMILES, hydrogens last, machine-learned potential, ±0.1 kcal/mol):

C1-C2-S5-C6 angle (degrees),energy (kcal/mol)
-120,0.6
-60,3.3
0,6.7
60,8.7
120,6.5
180,7.5